Dissociation curves, calculated (gas phase, molecules kept rigid in the shapes that they have in contact, zero with the same shapes far apart, from a machine-learned potential, ±0.4 kJ/mol)

**c1ccc2ccccc2c1 and NN, C···N**

| distance (Å) | interaction energy (kJ/mol) |
| --- | --- |
| 3.14 | -10.7 |
| 3.34 | -18.8 |
| 3.54 | -20.7 |
| 3.74 | -19.6 |
| 3.94 | -17.4 |
| 4.24 | -13.7 |
| 4.54 | -10.5 |
| 5.04 | -6.8 |
| 5.54 | -4.4 |
| 6.54 | -2.1 |
| 7.54 | -1.2 |
| 9.54 | -0.4 |

**c1ccccc1 and CP, C···P**

| distance (Å) | interaction energy (kJ/mol) |
| --- | --- |
| 3.24 | -6.7 |
| 3.44 | -12.5 |
| 3.64 | -13.8 |
| 3.84 | -13.0 |
| 4.04 | -11.4 |
| 4.34 | -8.8 |
| 4.64 | -6.5 |
| 5.14 | -3.9 |
| 5.64 | -2.3 |
| 6.64 | -1.0 |
| 7.64 | -0.4 |
| 9.64 | -0.1 |

**Clc1ccccc1 and Clc1ccccc1, Cl···C**

| distance (Å) | interaction energy (kJ/mol) |
| --- | --- |
| 3.27 | -9.5 |
| 3.47 | -17.8 |
| 3.67 | -19.7 |
| 3.87 | -18.7 |
| 4.07 | -16.5 |
| 4.37 | -12.7 |
| 4.67 | -9.5 |
| 5.17 | -5.6 |
| 5.67 | -3.4 |
| 6.67 | -1.5 |
| 7.67 | -0.7 |
| 9.67 | -0.2 |

**NC(=O)[C@@H](F)Cl and O=c1cccc[nH]1, H···O**

| distance (Å) | interaction energy (kJ/mol) |
| --- | --- |
| 1.42 | -18.4 |
| 1.62 | -45.1 |
| 1.82 | -50.8 |
| 2.02 | -47.8 |
| 2.22 | -41.8 |
| 2.52 | -32.3 |
| 2.82 | -24.5 |
| 3.32 | -15.6 |
| 3.82 | -10.4 |
| 4.82 | -5.2 |
| 5.82 | -2.9 |
| 7.82 | -1.3 |